Geometry and vibrations of COc1ccc([C@H]2COC(=O)[C@@H]2[S@@](C)=O)cc1, C12H14O4S, calculated (gas phase, Å, at the energy minimum)

31
C12H14O4S
H -1.2228 -1.9830 -0.5701
C 3.9176 1.1546 3.1322
H 3.6309 2.1316 2.7401
C 0.1829 0.3565 1.4248
C -2.3034 1.1128 -0.8515
H -3.3188 -1.2946 0.3118
H -1.0838 0.3768 -4.2068
O 3.7874 0.1492 2.1454
O -1.6340 -2.0765 -3.0750
O -2.8510 0.7096 0.3133
C -2.1511 0.3491 -3.9947
H 4.9664 1.1689 3.4079
C 1.2216 -1.3298 0.0815
C 1.4105 0.6520 2.0188
C 2.4455 -1.0482 0.6592
C -1.4598 -0.0087 -1.4240
H -2.7029 0.0245 -4.8727
H -2.3145 -0.7325 1.6682
H -2.5109 1.3142 -3.6414
C -1.2363 -0.9455 -0.2357
H -0.6862 0.9249 1.7314
H 3.3377 -1.5873 0.3753
H 1.4595 1.4271 2.7675
C 0.0678 -0.6345 0.4581
H -0.5450 0.3591 -1.8836
C 2.5461 -0.0530 1.6343
H 1.1533 -2.1010 -0.6755
S -2.4278 -0.8780 -2.7202
H 3.3130 0.9248 4.0111
C -2.4846 -0.6556 0.5988
O -2.5073 2.1924 -1.3286

Vibrational wavenumbers, cm⁻¹: 32, 40, 45, 62, 97, 130, 142, 162, 194, 221, 228, 255, 274, 294, 312, 330, 361, 410, 424, 475, 508, 543, 554, 615, 641, 683, 702, 735, 742, 775, 826, 830, 839, 871, 891, 954, 962, 966, 973, 982, 1027, 1032, 1055, 1082, 1095, 1115, 1135, 1180, 1183, 1193, 1204, 1213, 1220, 1231, 1256, 1291, 1303, 1337, 1339, 1342, 1387, 1403, 1458, 1461, 1472, 1480, 1507, 1518, 1528, 1557, 1629, 1665, 1829, 3023, 3043, 3072, 3085, 3092, 3113, 3146, 3152, 3161, 3162, 3174, 3176, 3207, 3221
Zero-point energy: 6.673 eV
Entropy at 298.15 K (vibrations below 60 cm^-1 counted as 60): 539.0 J/(mol K)
Rotational constants (GHz): 0.869, 0.220, 0.201